Tautomers (computed, isolated molecules, 298.15 K, ±0.02 eV):

| tautomer A | tautomer B | ΔH (A to B) (eV) | ΔG (A to B) (eV) |
| --- | --- | --- | --- |
| C=C(O)NC(C)(C)C=C(O)OC | COC(=O)CC(C)(C)NC(C)=O | -2.080 | -2.145 |
| COC(O)=CC(C)(C)N=C(C)O | COC(=O)CC(C)(C)NC(C)=O | -1.671 | -1.711 |
| COC(O)=CC(C)(C)NC(C)=O | COC(=O)CC(C)(C)NC(C)=O | -1.024 | -1.044 |
| C=C(O)NC(C)(C)CC(=O)OC | COC(=O)CC(C)(C)NC(C)=O | -1.059 | -1.133 |
| COC(O)=CC(C)(C)O | COC(=O)CC(C)(C)O | -1.088 | -1.107 |
| COC(O)=CC(C)(C)OC | COC(=O)CC(C)(C)OC | -0.964 | -0.980 |